# Conformers, computed (isolated molecules, atoms numbered as in the SMILES, hydrogens last, ±0.4 kJ/mol)

## C=CC[P@@](C)C[C@@](C)(CC)[C@]12CCN[C@@H]1CCO2

conformer: shape, ΔE (kJ/mol)
1: C1-C2-C3-P4 -107°; C2-C3-P4-C5 -51°; C3-P4-C6-C7 100°; P4-C6-C7-C8 -60°; C6-C7-C9-C10 40°, 0.0
2: C1-C2-C3-P4 -112°; C2-C3-P4-C5 -48°; C3-P4-C6-C7 117°; P4-C6-C7-C8 -178°; C6-C7-C9-C10 -64°, 6.6
3: C1-C2-C3-P4 -111°; C2-C3-P4-C5 75°; C3-P4-C6-C7 100°; P4-C6-C7-C8 -47°; C6-C7-C9-C10 -156°, 7.6
4: C1-C2-C3-P4 10°; C2-C3-P4-C5 79°; C3-P4-C6-C7 104°; P4-C6-C7-C8 -59°; C6-C7-C9-C10 40°, 9.2
5: C1-C2-C3-P4 -109°; C2-C3-P4-C5 -178°; C3-P4-C6-C7 167°; P4-C6-C7-C8 -64°; C6-C7-C9-C10 -82°, 10.6

## C=CC[P@@](C)c1cc(C(N)=O)ccc1Cc1nc[nH]n1

1: C1-C2-C3-P4 -112°; C2-C3-P4-C5 73°; C3-P4-C6-C7 -72°; C7-C8-C9-N10 -20°; C8-C9-N10-H30 -22°, 0.0
2: C1-C2-C3-P4 -112°; C2-C3-P4-C5 79°; C3-P4-C6-C7 -6°; C7-C8-C9-N10 162°; C8-C9-N10-H30 -172°, 2.4
3: C1-C2-C3-P4 115°; C2-C3-P4-C5 -173°; C3-P4-C6-C7 -41°; C7-C8-C9-N10 19°; C8-C9-N10-H30 23°, 2.4
4: C1-C2-C3-P4 106°; C2-C3-P4-C5 70°; C3-P4-C6-C7 -91°; C7-C8-C9-N10 -20°; C8-C9-N10-H30 -23°, 3.3
5: C1-C2-C3-P4 107°; C2-C3-P4-C5 71°; C3-P4-C6-C7 -88°; C7-C8-C9-N10 19°; C8-C9-N10-H30 23°, 3.9

## C=CC[P@@](C)c1cc(COc2nnsn2)nc(SC)n1

1: C1-C2-C3-P4 113°; C2-C3-P4-C5 -178°; C3-P4-C6-C7 83°; C7-C8-C9-O10 13°; C8-C9-O10-C11 74°, 0.0
2: C1-C2-C3-P4 108°; C2-C3-P4-C5 -171°; C3-P4-C6-C7 126°; C7-C8-C9-O10 2°; C8-C9-O10-C11 -179°, 0.4
3: C1-C2-C3-P4 -111°; C2-C3-P4-C5 75°; C3-P4-C6-C7 119°; C7-C8-C9-O10 169°; C8-C9-O10-C11 73°, 1.3
4: C1-C2-C3-P4 118°; C2-C3-P4-C5 174°; C3-P4-C6-C7 62°; C7-C8-C9-O10 -6°; C8-C9-O10-C11 -178°, 1.3
5: C1-C2-C3-P4 -105°; C2-C3-P4-C5 -164°; C3-P4-C6-C7 129°; C7-C8-C9-O10 -162°; C8-C9-O10-C11 -75°, 2.7

## C=CC[P@@](C)c1ccccc1COc1c(S)cccc1C(C)(C)C

1: C1-C2-C3-P4 121°; C2-C3-P4-C5 -174°; C3-P4-C6-C7 -27°; C10-C11-C12-O13 -120°; C11-C12-O13-C14 145°, 0.0
2: C1-C2-C3-P4 -24°; C2-C3-P4-C5 -178°; C3-P4-C6-C7 -53°; C10-C11-C12-O13 0°; C11-C12-O13-C14 179°, 5.9
3: C1-C2-C3-P4 114°; C2-C3-P4-C5 -42°; C3-P4-C6-C7 18°; C10-C11-C12-O13 26°; C11-C12-O13-C14 171°, 7.1
4: C1-C2-C3-P4 113°; C2-C3-P4-C5 -43°; C3-P4-C6-C7 20°; C10-C11-C12-O13 21°; C11-C12-O13-C14 176°, 12.7
5: C1-C2-C3-P4 136°; C2-C3-P4-C5 -167°; C3-P4-C6-C7 141°; C10-C11-C12-O13 18°; C11-C12-O13-C14 175°, 16.4

## C=CC[P@@](C)c1cncnn1

1: C1-C2-C3-P4 106°; C2-C3-P4-C5 -173°; C3-P4-C6-C7 105°, 0.0
2: C1-C2-C3-P4 108°; C2-C3-P4-C5 -47°; C3-P4-C6-C7 -145°, 1.3
3: C1-C2-C3-P4 -111°; C2-C3-P4-C5 -54°; C3-P4-C6-C7 63°, 1.9
4: C1-C2-C3-P4 -103°; C2-C3-P4-C5 -44°; C3-P4-C6-C7 -130°, 1.9
5: C1-C2-C3-P4 -111°; C2-C3-P4-C5 74°; C3-P4-C6-C7 127°, 2.1